Computed vibrations (gas phase, harmonic):

Nc1ccccc1[N+](=O)[O-], C6H6N2O2:

Frequencies (harmonic, cm-1): 51, 138, 239, 281, 312, 388, 403, 433, 535, 542, 563, 572, 680, 704, 758, 794, 833, 862, 888, 979, 997, 1038, 1079, 1121, 1178, 1184, 1293, 1315, 1380, 1390, 1485, 1523, 1567, 1623, 1629, 1678, 3179, 3199, 3218, 3239, 3597, 3736
Zero-point energy: 3.261 eV
Entropy at 298.15 K (vibrations below 60 cm^-1 counted as 60): 372.9 J/(mol K)
Rotational constants (GHz): 2.341, 1.282, 0.829

C/N=C(\CC(C)=O)C[S@@](C)=O, C7H13NO2S:

Frequencies (harmonic, cm-1): 31, 71, 96, 107, 123, 149, 156, 180, 207, 244, 266, 295, 332, 370, 393, 430, 466, 500, 605, 615, 687, 721, 829, 844, 863, 897, 960, 988, 1002, 1030, 1055, 1090, 1096, 1138, 1172, 1194, 1225, 1239, 1292, 1344, 1350, 1391, 1427, 1442, 1452, 1463, 1475, 1476, 1487, 1501, 1520, 1704, 1776, 3019, 3035, 3045, 3048, 3056, 3102, 3115, 3122, 3131, 3141, 3154, 3165, 3165
Zero-point energy: 5.335 eV
Entropy at 298.15 K (vibrations below 60 cm^-1 counted as 60): 475.8 J/(mol K)
Rotational constants (GHz): 1.133, 0.911, 0.653